# Electron affinities of radicals, calculated (gas phase, 298.15 K, from a machine-learned potential, ±0.02 eV)

radical	anion	electron affinity (eV)
c1cc(C[N]C2CCCOC2)co1	c1cc(C[N-]C2CCCOC2)co1	1.199